**Tautomers, computed (gas phase, 298.15 K, machine-learned potential, ±0.5 kcal/mol)**

tautomer A,tautomer B,ΔH (A to B) (kcal/mol),ΔG (A to B) (kcal/mol)
C(=Nc1ccccc1)C1CCc2ccccc2S1,C(Nc1ccccc1)=C1CCc2ccccc2S1,-1.5,-1.9
CC(=O)OCC(=O)NCBr,C=C(O)OCC(O)=NCBr,41.6,41.7
CC(=O)OCC(=O)NCBr,C=C(O)OCC(=O)NCBr,26.0,26.1
CC(=O)OCC(=O)NCBr,CC(=O)OCC(O)=NCBr,14.1,14.2
CC(=O)OCC(=O)NCBr,CC(=O)OC=C(O)NCBr,22.3,22.6